# Computed bond lengths and angles (isolated molecules, atoms numbered as in the SMILES, hydrogens last)

## COC(=O)N[C@@H](C(=O)O)c1ccccc1

bond     length (Å)
C1-O2    1.429
O2-C3    1.347
C3=O4    1.211
C3-N5    1.353
N5-C6    1.440
C6-C7    1.512
C7=O8    1.204
C7-O9    1.339
C6-C10   1.519
C10:C11  1.390
C11:C12  1.391
C12:C13  1.390
C13:C14  1.392
C14:C15  1.389
C15:C10  1.394
C1-H16   1.087
C1-H17   1.084
C1-H18   1.087
N5-H19   1.005
C6-H20   1.089
O9-H21   0.966
C11-H22  1.081
C12-H23  1.081
C13-H24  1.081
C14-H25  1.081
C15-H26  1.083

angle        value (degrees)
C1-O2-C3     113.8
O2-C3-O4     124.7
O2-C3-N5     110.6
O4-C3-N5     124.7
C3-N5-C6     120.0
N5-C6-C7     107.6
N5-C6-C10    113.4
C7-C6-C10    109.6
C6-C7-O8     124.6
C6-C7-O9     111.6
O8-C7-O9     123.7
C6-C10-C11   119.9
C6-C10-C15   120.4
C11-C10-C15  119.7

## CC(C)c1cc(F)[nH]n1

bond    length (Å)
C1-C2   1.527
C2-C3   1.527
C2-C4   1.496
C4:C5   1.420
C5:C6   1.365
C6-F7   1.322
C6:N8   1.341
N8:N9   1.356
N9:C4   1.328
C1-H10  1.091
C1-H11  1.090
C1-H12  1.089
C2-H13  1.091
C3-H14  1.089
C3-H15  1.090
C3-H16  1.091
C5-H17  1.074
N8-H18  1.002

angle     value (degrees)
C1-C2-C3  110.8
C1-C2-C4  111.0
C3-C2-C4  111.0
C2-C4-C5  127.8
C2-C4-N9  120.3
C5-C4-N9  111.9
C4-C5-C6  103.1
C5-C6-F7  131.1
C5-C6-N8  109.0
F7-C6-N8  119.9
C6-N8-N9  111.3
N8-N9-C4  104.7